# Calculated reaction thermochemistry (isolated molecules, 298.15 K, ±4 kJ/mol)

reaction	type	heat of reaction (kJ/mol)	ΔG (kJ/mol)
CN1CCc2ncccc21 + O[N+](=O)[O-] → CN1CCc2nc([N+](=O)[O-])ccc21 + O	nitration of the aromatic ring with nitric acid	-129	-125
CN1CNC2(NC(=O)CC(CC(F)(F)F)n3cnnn3)CCCC12 + ClCl → CN1CNC2(NC(=O)CC(CC(F)(F)F)n3cnnn3)CC(Cl)CC12 + Cl	chlorination of a saturated carbon	-135	-130
CN1COCC23CCCC2CSC13[Si](C)(C)C + OO → CN1COCC23CCCC2CS(=O)C13[Si](C)(C)C + O	oxidation of the sulfur atom with hydrogen peroxide	-202	-200